Computed forces (±0.009 eV/Å), one bond to hydrogen stretched or pressed. Atoms in the order of the SMILES, hydrogens last

molecule	bond	relaxed length (Å)	length (Å)	force on H, away from its neighbour (eV/Å)	energy above the relaxed shape (eV)
Cl/C=C/C1CCC1	C2–H8	1.079	0.950	6.722	0.383
CC(=O)[C@H](O)C(=O)CC(=O)O	O5–H16	0.971	0.893	4.808	0.170
CS[C@H]1CCC=C1c1ccc(Cl)cc1	C4–H20	1.088	1.196	-2.639	0.158
C[C@H](CS)OC(=O)CB(O)O	C8–H20	1.088	0.958	6.384	0.364
CN(C)/C=C/CP(C)C	C9–H25	1.091	1.419	-4.307	0.962
C=C(C)[C@H]1COC(=O)[C@H]1N(C)C	C5–H20	1.086	1.000	3.760	0.151